**Conformers, calculated (isolated molecules, atoms numbered as in the SMILES, hydrogens last, ±0.004 eV)**

**CC(C)(C)[C@H]1C(=O)OC[C@H]1C(N)=O**

| conformer | shape | energy above the lowest (eV) |
| --- | --- | --- |
| 1 | C1-C2-C5-C6 -53°; C9-C10-C11-N12 36°; C10-C11-N12-H27 176° | 0.000 |
| 2 | C1-C2-C5-C6 177°; C9-C10-C11-N12 -150°; C10-C11-N12-H27 -9° | 0.087 |
| 3 | C1-C2-C5-C6 -176°; C9-C10-C11-N12 -129°; C10-C11-N12-H27 -1° | 0.120 |
| 4 | C1-C2-C5-C6 -60°; C9-C10-C11-N12 16°; C10-C11-N12-H27 -9° | 0.223 |

**NC(=O)c1cccc2cc[nH]c12**

| conformer | shape | energy above the lowest (eV) |
| --- | --- | --- |
| 1 | H13-N1-C2-O3 163°; N1-C2-C4-C5 -7°; hydrogen bond N11-H···O3 2.10 Å | 0.000 |
| 2 | H13-N1-C2-O3 -12°; N1-C2-C4-C5 -153° | 0.202 |